# Enthalpies of homolysis, computed (gas phase, 298.15 K, ±1.9 kJ/mol)

## Nc1ccnc(O)n1

{"bond": "N-H", "radicals_formed": "[NH]c1ccnc(O)n1 + [H]", "enthalpy_of_homolysis_kj_per_mol": 423}
{"bond": "O-H", "radicals_formed": "Nc1ccnc([O])n1 + [H]", "enthalpy_of_homolysis_kj_per_mol": 432}
{"bond": "C-H", "radicals_formed": "Nc1c[c]nc(O)n1 + [H]", "enthalpy_of_homolysis_kj_per_mol": 452}
{"bond": "C-N", "radicals_formed": "[NH2] + Oc1n[c]ccn1", "enthalpy_of_homolysis_kj_per_mol": 454}
{"bond": "C-H", "radicals_formed": "Nc1[c]cnc(O)n1 + [H]", "enthalpy_of_homolysis_kj_per_mol": 485}
{"bond": "C-O", "radicals_formed": "Nc1ccn[c]n1 + [OH]", "enthalpy_of_homolysis_kj_per_mol": 495}

## Nc1ccnc(S)n1

{"bond": "C-S", "radicals_formed": "Nc1ccn[c]n1 + [SH]", "enthalpy_of_homolysis_kj_per_mol": 364}
{"bond": "S-H", "radicals_formed": "Nc1ccnc([S])n1 + [H]", "enthalpy_of_homolysis_kj_per_mol": 375}
{"bond": "N-H", "radicals_formed": "[NH]c1ccnc(S)n1 + [H]", "enthalpy_of_homolysis_kj_per_mol": 422}
{"bond": "C-H", "radicals_formed": "Nc1c[c]nc(S)n1 + [H]", "enthalpy_of_homolysis_kj_per_mol": 450}
{"bond": "C-N", "radicals_formed": "[NH2] + Sc1n[c]ccn1", "enthalpy_of_homolysis_kj_per_mol": 453}
{"bond": "C-H", "radicals_formed": "Nc1[c]cnc(S)n1 + [H]", "enthalpy_of_homolysis_kj_per_mol": 481}